## Calculated geometry (gas phase, Å, at the energy minimum)

31
C9H18FNO2
H 0.78 -0.80 -2.11
O 2.21 -2.74 -0.23
C -2.25 -1.32 0.54
H 3.01 -1.10 -1.23
H 1.45 1.43 -0.98
C -1.83 0.05 0.06
H -2.79 -1.85 -0.25
H -1.62 -0.40 -2.00
N -3.01 0.82 -0.25
H 2.75 1.06 0.12
H -2.92 -1.22 1.40
H 1.28 1.28 2.05
H -0.83 2.51 1.82
H 0.90 -0.82 0.92
H -0.71 1.00 -1.50
H 3.28 -1.13 0.52
C 1.01 1.72 1.09
H -1.39 -1.91 0.84
C -0.98 -0.02 -1.20
O -1.09 0.59 1.18
H -2.78 1.72 -0.63
F 1.52 3.02 1.09
C -0.50 1.85 1.01
C 0.28 -0.88 -1.14
C 1.68 0.95 -0.03
C 1.30 -0.54 -0.06
H -3.56 0.96 0.59
H -0.77 2.33 0.07
H 3.01 -3.26 -0.36
H -0.00 -1.93 -1.03
C 2.56 -1.36 -0.27

Structure: C[C@]1(N)CC[C@@H](CO)C[C@@H](F)CO1

38
C11H23N3S
H 3.74 1.68 -0.02
C -0.06 1.22 -0.41
H -2.88 -2.24 0.60
C -1.49 -0.90 -0.02
C 3.82 0.62 -0.21
S 1.35 0.61 -1.38
H 4.22 0.46 -1.21
C -0.64 0.24 0.64
C -1.52 1.09 1.57
H -2.32 1.62 1.05
H -1.79 2.38 -0.90
H 2.56 -0.18 2.04
H -3.09 -1.13 -1.42
H -1.26 -0.04 -2.68
N -2.20 -1.62 1.03
C -1.91 0.57 -2.05
N -0.59 -1.83 -0.72
H -1.16 -2.56 -1.15
C 0.49 -0.38 1.52
H 3.28 -1.88 0.32
H 0.30 2.09 0.13
H -0.90 1.84 2.06
H -0.08 -1.37 -1.46
H -1.55 -2.22 1.52
H 0.21 -0.26 2.57
H 1.76 -1.97 -0.29
C 2.46 -0.06 -0.08
H -3.26 0.28 -0.39
H 0.55 -1.45 1.33
H 4.52 0.18 0.51
C 1.86 0.23 1.30
H 1.84 1.31 1.47
H -2.68 0.98 -2.69
H -1.98 0.46 2.33
C -2.54 -0.30 -0.97
H -0.61 2.29 -2.19
N 2.64 -1.48 -0.36
C -1.11 1.70 -1.42

Structure: C[C@@]1(N)CC[C@@]2(C)[C@H](CCCC2(N)N)S1

25
C9H12BrN3
C -1.92 -0.71 -0.30
H -2.20 0.81 -1.83
H -1.56 -1.42 -1.04
C 1.95 1.07 -0.38
H -2.97 -0.94 -0.12
C 0.01 2.24 -1.66
N 1.23 2.72 -1.80
H -2.33 1.40 -0.18
C -1.13 -0.82 0.99
H 0.59 0.33 2.56
N 2.22 2.11 -1.14
H 0.51 -2.16 -0.79
C -1.77 0.71 -0.83
H 0.72 -2.79 0.86
Br 3.55 0.38 0.39
C 0.39 -0.67 0.79
H -1.46 -0.04 1.68
H -1.29 -1.78 1.49
H 1.94 -0.47 2.12
C 0.95 -1.96 0.19
C 0.68 0.51 -0.14
N 0.93 -0.52 2.14
H 2.03 -1.90 0.07
H -0.75 2.76 -2.23
C -0.33 1.14 -0.86

Structure: C[C@]1(N)CCCc2cnnc(Br)c21